# Calculated electron affinities of radicals (isolated molecules, 298.15 K, from a machine-learned potential, ±1.9 kJ/mol)

| radical | anion | electron affinity (kJ/mol) |
| --- | --- | --- |
| COCC(N)CC[NH] | COCC(N)CC[NH-] | 102 |
| COCC([NH])CCN | COCC([NH-])CCN | 123 |
| COC(=O)[C](C)N=[N+]=[N-] | COC(=O)[C-](C)N=[N+]=[N-] | 146 |
| CCc1cc([NH])no1 | CCc1cc([NH-])no1 | 179 |
| CC(C)(C#N)C[S] | CC(C)(C#N)C[S-] | 249 |
| C#Cc1cnc([NH])nc1 | C#Cc1cnc([NH-])nc1 | 267 |
| [C]#Cc1cnc(N)nc1 | [C-]#Cc1cnc(N)nc1 | 312 |
| CC(C)(CO)C([NH])=O | CC(C)(CO)C([NH-])=O | 321 |